**Computed isomers (isolated molecules, 298.15 K)**

C11H19N3O3S2 (±0.013 eV):

isomer,relative enthalpy (eV)
C[C@H]1S[C@H](N)O[C@@H]2NCCC[C@@]2(C#N)[C@H]1S(C)(=O)=O,0.000
C[C@H]1S[C@H](N)O[C@@H]2NCCC[C@]2(C#N)[C@H]1S(C)(=O)=O,0.018
C[C@H]1S[C@H](N)O[C@@H]2NCCC[C@@]2(C#N)[C@@H]1S(C)(=O)=O,0.100
C[C@H]1S[C@@H](N)O[C@H]2NCCC[C@@]2(C#N)[C@H]1S(C)(=O)=O,0.190

C13H19N3O5 (±0.013 eV):

isomer,relative enthalpy (eV)
C[C@H](C(=O)O[C@@]12CCCO[C@H]1CCCO2)c1nnoc1N,0.000
C[C@H](C(=O)O[C@]12CCCO[C@H]1CCCO2)c1nnoc1N,0.011
C[C@H](C(=O)O[C@]12CCCO[C@@H]1CCCO2)c1nnoc1N,0.016
C[C@H](C(=O)O[C@@]12CCCO[C@@H]1CCCO2)c1nnoc1N,0.215

C9H9F3N2O2 (±0.03 eV):

isomer,relative enthalpy (eV)
COc1ccc(NC(=O)NC(F)(F)F)cc1,0.000
N=C(Cc1ccncc1)OCOC(F)(F)F,0.715
CONC(=O)Nc1ccc(C(F)(F)F)cc1,1.379
N[C@H](Cc1ccc([N+](=O)[O-])cc1)C(F)(F)F,2.700
CN(Cc1ccc(C(F)(F)F)cc1)[N+](=O)[O-],3.529

C12H14F3N5O4 (±0.015 eV):

isomer,relative enthalpy (eV)
OCC[C@H]1C[C@@H](OCCOc2nnnn2C(F)(F)F)c2conc21,0.000
OCC[C@H]1C[C@H](OCCOc2nnnn2C(F)(F)F)c2conc21,0.024

C9H9NO (±0.02 eV):

isomer,relative enthalpy (eV)
Cc1cc2cccc(O)c2[nH]1,0.000
OCc1cccc2cc[nH]c12,0.244
COc1cc2ccccc2[nH]1,0.603
Cc1ccc(-c2ccco2)[nH]1,0.912
CC#Cc1ccc(C(C)=O)[nH]1,1.662
C#Cc1ccc(CC(C)=O)[nH]1,2.054
CC#Cc1ccc([C@H]2CO2)[nH]1,3.168
C#CCc1ccc([C@H]2CO2)[nH]1,3.460

C12H10N2 (±0.01 eV):

isomer,relative enthalpy (eV)
C#CC/C=N/Cc1ccc(C#N)cc1,0.000
C#CC/C=N\Cc1ccc(C#N)cc1,0.155

C10H10N4O2S (±0.03 eV):

isomer,relative enthalpy (eV)
CC(=O)Nc1cccc2c(NC(N)=O)nsc12,0.000
O=C(O)c1cn[nH]c1NCc1ccc(S)nc1,1.667
CCOc1cncc(NC(=O)c2ccsn2)n1,1.687
CS(=O)(=O)c1ccnc(Nc2ccccn2)n1,1.994
CC(=O)N(c1nnsn1)[C@H](O)c1ccccc1,2.324
CC(=O)Nc1ccccc1COc1nnns1,2.908
C=C[C@H]1Cc2nc(C#N)nc(S(N)(=O)=O)c2C1,2.974
CN(c1cncc(S/C=N\O)c1)c1ccno1,5.531

C11H17NOSi (±0.03 eV):

isomer,relative enthalpy (eV)
C[Si](C)(C)CC(=O)c1ccc(N)cc1,0.000
C[Si](C)(C)[C@H]1O[C@@H]1c1ccc(N)cc1,1.449